Enthalpies of homolysis (calculated, isolated molecules, 298.15 K, some bonds left out, ±2 kJ/mol)

**CN(C)C(CS(C)=O)N=O**

bond,radicals formed,enthalpy of homolysis (kJ/mol)
C-N,CN(C)[CH]CS(C)=O + [N]=O,120.7
C-N,C[N]C + CS(=O)C[CH]N=O,204.9
C-S,CN(C)C(C[S]=O)N=O + [CH3],229.8
C-C,CN(C)[CH]N=O + [CH2]S(C)=O,232.5
C-H,CN(C)[C](CS(C)=O)N=O + [H],275.9
C-H,[CH2]N(C)C(CS(C)=O)N=O + [H],382.8
C-H,[CH2]S(=O)CC(N=O)N(C)C + [H],425.3

**CN(C)CCN=O**

bond,radicals formed,enthalpy of homolysis (kJ/mol)
C-N,[CH2]CN(C)C + [N]=O,164.8
C-C,[CH2]N(C)C + [CH2]N=O,215.0
C-H,CN(C)C[CH]N=O + [H],291.9
C-N,C[N]C + [CH2]CN=O,325.1
C-N,[CH3] + C[N]CCN=O,327.5
C-H,[CH2]N(C)CCN=O + [H],388.7

**COC(=O)CC(N=O)NC(C)=O**

bond,radicals formed,enthalpy of homolysis (kJ/mol)
C-N,COC(=O)C[CH]NC(C)=O + [N]=O,143.6
C-C,[CH2]C(=O)OC + CC(=O)N[CH]N=O,237.8
C-N,COC(=O)C[CH]N=O + CC([NH])=O,286.5
C-H,COC(=O)C[C](N=O)NC(C)=O + [H],304.5
C-C,COC(=O)CC(N=O)N[C]=O + [CH3],376.0
C-O,[CH3] + CC(=O)NC(CC([O])=O)N=O,379.1
C-N,COC(=O)CC([NH])N=O + C[C]=O,406.8
C-H,[CH2]C(=O)NC(CC(=O)OC)N=O + [H],412.3
C-H,[CH2]OC(=O)CC(N=O)NC(C)=O + [H],415.5
C-O,C[O] + CC(=O)NC(C[C]=O)N=O,428.7